Conformers (computed, gas phase, atoms numbered as in the SMILES, hydrogens last, from a machine-learned potential, ±0.4 kJ/mol)

CN(C)c1[nH]ccc1N:

conformer: shape | energy above the lowest (kJ/mol)
1: C1-N2-C4-N5 -76°; C7-C8-N9-H19 -46° | 0.0
2: C1-N2-C4-N5 -117°; C7-C8-N9-H19 -4° | 2.1
3: C1-N2-C4-N5 -113°; C7-C8-N9-H19 19° | 2.3

CC[C@@H]1[C@@H](C)[C@@H](CN(C)C)C[C@@H](C#N)C[C@@H]1C(F)F:

1: C1-C2-C3-C4 -76°; C4-C6-C7-N8 -48°; C6-C7-N8-C9 172°; C15-C16-C17-F18 65° | 0.0
2: C1-C2-C3-C4 -82°; C4-C6-C7-N8 -167°; C6-C7-N8-C9 77°; C15-C16-C17-F18 -61° | 0.7
3: C1-C2-C3-C4 -177°; C4-C6-C7-N8 -160°; C6-C7-N8-C9 79°; C15-C16-C17-F18 -66° | 9.2
4: C1-C2-C3-C4 40°; C4-C6-C7-N8 -50°; C6-C7-N8-C9 -66°; C15-C16-C17-F18 -68° | 12.6
5: C1-C2-C3-C4 -165°; C4-C6-C7-N8 -50°; C6-C7-N8-C9 171°; C15-C16-C17-F18 148° | 13.0

CC[C@@H]1[C@@H](C)[C@@H](CN(C)C)C[C@@H](C#N)C[C@H]1C(F)F:

1: C1-C2-C3-C4 -70°; C4-C6-C7-N8 -56°; C6-C7-N8-C9 166°; C15-C16-C17-F18 -64° | 0.0
2: C1-C2-C3-C4 72°; C4-C6-C7-N8 -48°; C6-C7-N8-C9 -67°; C15-C16-C17-F18 58° | 3.7
3: C1-C2-C3-C4 -65°; C4-C6-C7-N8 -55°; C6-C7-N8-C9 -69°; C15-C16-C17-F18 -177° | 4.0
4: C1-C2-C3-C4 73°; C4-C6-C7-N8 -163°; C6-C7-N8-C9 78°; C15-C16-C17-F18 59° | 5.8
5: C1-C2-C3-C4 66°; C4-C6-C7-N8 -66°; C6-C7-N8-C9 -80°; C15-C16-C17-F18 77° | 10.1

CC[C@@H]1[C@@H](C)[C@@H](CN(C)C)C[C@H](C#N)C[C@@H]1C(F)F:

1: C1-C2-C3-C4 -172°; C4-C6-C7-N8 -160°; C6-C7-N8-C9 -161°; C15-C16-C17-F18 48° | 0.0
2: C1-C2-C3-C4 60°; C4-C6-C7-N8 -179°; C6-C7-N8-C9 69°; C15-C16-C17-F18 176° | 3.3
3: C1-C2-C3-C4 -177°; C4-C6-C7-N8 175°; C6-C7-N8-C9 69°; C15-C16-C17-F18 58° | 3.9
4: C1-C2-C3-C4 50°; C4-C6-C7-N8 -51°; C6-C7-N8-C9 -66°; C15-C16-C17-F18 -178° | 6.7
5: C1-C2-C3-C4 178°; C4-C6-C7-N8 178°; C6-C7-N8-C9 -170°; C15-C16-C17-F18 173° | 6.7

CC[C@@H]1[C@@H](C)[C@H](CN(C)C)C[C@H](C#N)C[C@@H]1C(F)F:

1: C1-C2-C3-C4 -74°; C4-C6-C7-N8 163°; C6-C7-N8-C9 159°; C15-C16-C17-F18 -57° | 0.0
2: C1-C2-C3-C4 -70°; C4-C6-C7-N8 -45°; C6-C7-N8-C9 -71°; C15-C16-C17-F18 58° | 8.5
3: C1-C2-C3-C4 -133°; C4-C6-C7-N8 -178°; C6-C7-N8-C9 -70°; C15-C16-C17-F18 58° | 9.2
4: C1-C2-C3-C4 -73°; C4-C6-C7-N8 -65°; C6-C7-N8-C9 127°; C15-C16-C17-F18 -57° | 10.4
5: C1-C2-C3-C4 71°; C4-C6-C7-N8 -178°; C6-C7-N8-C9 -68°; C15-C16-C17-F18 61° | 12.7

FC(F)C1=C[C@@H](S)C1:

1: F1-C2-C4-C5 122°; C5-C6-S7-H12 49° | 0.0
2: F1-C2-C4-C5 118°; C5-C6-S7-H12 179° | 3.4